# Vibrations, computed (gas phase, harmonic)

## O[C@H]1CCC=C[C@H]1c1ccc(F)cc1, C12H13FO

Vibrational wavenumbers, cm⁻¹: 55, 72, 78, 173, 187, 220, 273, 320, 349, 383, 394, 418, 430, 446, 497, 512, 543, 624, 645, 683, 742, 745, 786, 835, 838, 855, 880, 904, 961, 977, 986, 990, 1000, 1035, 1045, 1072, 1102, 1114, 1125, 1160, 1179, 1199, 1229, 1249, 1266, 1272, 1301, 1321, 1324, 1341, 1364, 1375, 1399, 1422, 1435, 1449, 1485, 1504, 1548, 1639, 1656, 1700, 3021, 3033, 3037, 3057, 3067, 3100, 3151, 3172, 3186, 3192, 3214, 3215, 3798
Zero-point energy: 6.097 eV
Entropy at 298.15 K (vibrations below 60 cm^-1 counted as 60): 447.7 J/(mol K)
Rotational constants (GHz): 1.430, 0.419, 0.381

## O[C@H]1CCC=C[C@@H]1c1ccc(F)cc1, C12H13FO

Vibrational wavenumbers, cm⁻¹: 42, 64, 70, 163, 185, 207, 264, 336, 345, 361, 412, 424, 431, 434, 480, 520, 553, 580, 644, 676, 734, 751, 799, 835, 850, 855, 883, 912, 959, 971, 981, 988, 1008, 1035, 1050, 1093, 1098, 1111, 1113, 1174, 1177, 1220, 1228, 1250, 1265, 1281, 1285, 1302, 1320, 1350, 1356, 1377, 1388, 1422, 1438, 1452, 1485, 1504, 1550, 1641, 1657, 1698, 2977, 3019, 3021, 3044, 3069, 3102, 3151, 3173, 3179, 3181, 3214, 3216, 3810
Zero-point energy: 6.087 eV
Entropy at 298.15 K (vibrations below 60 cm^-1 counted as 60): 451.5 J/(mol K)
Rotational constants (GHz): 1.694, 0.367, 0.335

## O[C@H]1CCC=C[C@@H]1c1cccs1, C10H12OS

Vibrational wavenumbers, cm⁻¹: 38, 69, 96, 157, 210, 262, 308, 349, 374, 410, 420, 479, 533, 538, 608, 635, 663, 711, 731, 746, 774, 844, 869, 882, 908, 916, 954, 987, 1006, 1049, 1061, 1092, 1095, 1099, 1117, 1170, 1214, 1220, 1231, 1254, 1280, 1302, 1314, 1351, 1376, 1387, 1396, 1425, 1445, 1483, 1485, 1503, 1574, 1697, 2980, 3019, 3023, 3044, 3072, 3103, 3156, 3177, 3204, 3224, 3254, 3797
Zero-point energy: 5.403 eV
Entropy at 298.15 K (vibrations below 60 cm^-1 counted as 60): 427.9 J/(mol K)
Rotational constants (GHz): 1.680, 0.572, 0.485

## O[C@H]1CCC=C[C@@H]1c1ccncc1, C11H13NO

Vibrational wavenumbers, cm⁻¹: 46, 69, 89, 171, 215, 243, 298, 341, 363, 387, 399, 422, 478, 532, 570, 619, 676, 694, 743, 766, 832, 841, 882, 893, 916, 971, 984, 988, 1006, 1006, 1010, 1050, 1091, 1092, 1096, 1106, 1113, 1174, 1220, 1224, 1240, 1249, 1264, 1281, 1301, 1317, 1352, 1374, 1378, 1386, 1424, 1438, 1449, 1485, 1503, 1529, 1607, 1645, 1699, 2982, 3022, 3023, 3045, 3072, 3105, 3153, 3170, 3171, 3174, 3189, 3191, 3812
Zero-point energy: 5.991 eV
Entropy at 298.15 K (vibrations below 60 cm^-1 counted as 60): 431.8 J/(mol K)
Rotational constants (GHz): 1.748, 0.518, 0.449

## OC[C@H]1C=CCC[C@H]1C1CCC1, C11H18O

Vibrational wavenumbers, cm⁻¹: 61, 90, 111, 124, 148, 171, 244, 282, 299, 365, 380, 404, 448, 475, 499, 623, 660, 737, 762, 784, 792, 827, 885, 902, 909, 939, 940, 965, 992, 996, 1005, 1012, 1049, 1064, 1083, 1092, 1130, 1144, 1171, 1191, 1202, 1210, 1229, 1247, 1257, 1268, 1269, 1275, 1296, 1302, 1316, 1342, 1363, 1376, 1388, 1392, 1420, 1423, 1437, 1481, 1484, 1490, 1504, 1516, 1520, 1699, 2975, 2996, 3008, 3012, 3041, 3042, 3044, 3051, 3062, 3067, 3095, 3104, 3111, 3112, 3129, 3136, 3163, 3798
Zero-point energy: 7.403 eV
Entropy at 298.15 K (vibrations below 60 cm^-1 counted as 60): 441.7 J/(mol K)
Rotational constants (GHz): 1.490, 0.664, 0.556

## OC[C@H]1C=CCC[C@@H]1CF, C8H13FO

Vibrational wavenumbers, cm⁻¹: 42, 101, 128, 138, 233, 258, 293, 340, 360, 390, 438, 485, 610, 650, 714, 738, 845, 865, 896, 935, 958, 972, 996, 999, 1048, 1067, 1103, 1109, 1133, 1147, 1198, 1206, 1237, 1256, 1276, 1305, 1323, 1332, 1372, 1378, 1396, 1412, 1419, 1425, 1436, 1485, 1501, 1513, 1529, 1703, 3009, 3018, 3020, 3029, 3039, 3058, 3069, 3088, 3104, 3114, 3132, 3167, 3810
Zero-point energy: 5.477 eV
Entropy at 298.15 K (vibrations below 60 cm^-1 counted as 60): 407.0 J/(mol K)
Rotational constants (GHz): 1.461, 1.264, 0.820